Computed positions (Å) and forces (meV/Å, ±9), a distorted molecule. Atoms in the order of the SMILES, hydrogens last

**Sc1ccnc(Cl)n1**

Energy above the relaxed shape: 9692 meV

atom x y z Fx Fy Fz
S1 -0.318 1.673 -2.227 681 -5240 -412
C2 -0.277 0.526 -0.814 3779 -5746 -4876
C3 -0.181 0.944 0.414 -9696 22458 -24425
C4 0.066 0.539 1.362 3985 -18115 35816
N5 0.047 -0.973 1.504 2129 37 -268
C6 0.349 -1.558 0.375 -455 3230 -2210
Cl7 0.879 -3.173 0.035 -443 295 924
N8 0.324 -0.838 -0.857 -2291 2516 -917
H9 0.058 0.287 -3.049 -817 3193 1395
H10 -0.596 2.246 0.584 1285 -3149 -842
H11 -0.318 0.746 2.643 1841 522 -4185

Bond to hydrogen, length, relaxed length, force on H away from its neighbour:
S1–H9 1.655 1.338 -3553
C3–H10 1.377 1.080 -3469
C4–H11 1.353 1.081 -4404